Effects of one substituent (computed, gas phase, 298.15 K, machine-learned potential, ±0.6 kcal/mol):

Bond dissociation enthalpy:

| substituent | molecule | product | bond dissociation enthalpy (kcal/mol) |
| --- | --- | --- | --- |
| tert-butyl | CC(C)c1ccc2cccc(C(C)(C)C)c2c1 | CC(C)c1c[c]c2cccc(C(C)(C)C)c2c1 + [H] | 112.5 |
| isopropyl | CC(C)c1ccc2cccc(C(C)C)c2c1 | CC(C)c1c[c]c2cccc(C(C)C)c2c1 + [H] | 112.6 |
| methyl | Cc1cccc2ccc(C(C)C)cc12 | Cc1cccc2[c]cc(C(C)C)cc12 + [H] | 112.7 |
| aminomethyl | CC(C)c1ccc2cccc(CN)c2c1 | CC(C)c1c[c]c2cccc(CN)c2c1 + [H] | 112.7 |
| dimethylamino | CC(C)c1ccc2cccc(N(C)C)c2c1 | CC(C)c1c[c]c2cccc(N(C)C)c2c1 + [H] | 112.7 |
| amino | CC(C)c1ccc2cccc(N)c2c1 | CC(C)c1c[c]c2cccc(N)c2c1 + [H] | 112.7 |
| vinyl | C=Cc1cccc2ccc(C(C)C)cc12 | C=Cc1cccc2[c]cc(C(C)C)cc12 + [H] | 112.7 |
| hydroxymethyl | CC(C)c1ccc2cccc(CO)c2c1 | CC(C)c1c[c]c2cccc(CO)c2c1 + [H] | 112.7 |
| acetyl | CC(=O)c1cccc2ccc(C(C)C)cc12 | CC(=O)c1cccc2[c]cc(C(C)C)cc12 + [H] | 112.7 |
| methylthio | CSc1cccc2ccc(C(C)C)cc12 | CSc1cccc2[c]cc(C(C)C)cc12 + [H] | 112.8 |
| H | CC(C)c1ccc2ccccc2c1 | CC(C)c1c[c]c2ccccc2c1 + [H] | 112.8 |
| carbamoyl | CC(C)c1ccc2cccc(C(N)=O)c2c1 | CC(C)c1c[c]c2cccc(C(N)=O)c2c1 + [H] | 112.8 |
| formyl | CC(C)c1ccc2cccc(C=O)c2c1 | CC(C)c1c[c]c2cccc(C=O)c2c1 + [H] | 112.8 |
| mercapto | CC(C)c1ccc2cccc(S)c2c1 | CC(C)c1c[c]c2cccc(S)c2c1 + [H] | 112.8 |
| carboxy | CC(C)c1ccc2cccc(C(=O)O)c2c1 | CC(C)c1c[c]c2cccc(C(=O)O)c2c1 + [H] | 112.9 |
| bromo | CC(C)c1ccc2cccc(Br)c2c1 | CC(C)c1c[c]c2cccc(Br)c2c1 + [H] | 112.9 |
| acetoxy | CC(=O)Oc1cccc2ccc(C(C)C)cc12 | CC(=O)Oc1cccc2[c]cc(C(C)C)cc12 + [H] | 113.0 |
| trifluoromethyl | CC(C)c1ccc2cccc(C(F)(F)F)c2c1 | CC(C)c1c[c]c2cccc(C(F)(F)F)c2c1 + [H] | 113.0 |
| nitro | CC(C)c1ccc2cccc([N+](=O)[O-])c2c1 | CC(C)c1c[c]c2cccc([N+](=O)[O-])c2c1 + [H] | 113.1 |
| cyano | CC(C)c1ccc2cccc(C#N)c2c1 | CC(C)c1c[c]c2cccc(C#N)c2c1 + [H] | 113.2 |

Proton affinity:

| substituent | molecule | product | proton affinity (kcal/mol) |
| --- | --- | --- | --- |
| nitro | O=C(Br)C(=O)[N+](=O)[O-] | O=C(Br)C(=[OH+])[N+](=O)[O-] | 149.7 |
| cyano | N#CC(=O)C(=O)Br | N#CC(=[OH+])C(=O)Br | 156.6 |
| H | O=CC(=O)Br | O=C(Br)C=[OH+] | 165.7 |
| benzyl | O=C(Br)C(=O)Cc1ccccc1 | O=C(Br)C(=[OH+])Cc1ccccc1 | 187.3 |
| 4-chlorophenyl | O=C(Br)C(=O)c1ccc(Cl)cc1 | O=C(Br)C(=[OH+])c1ccc(Cl)cc1 | 192.8 |
| 2-thienyl | O=C(Br)C(=O)c1cccs1 | O=C(Br)C(=[OH+])c1cccs1 | 198.3 |